## Electron affinities of radicals, calculated (gas phase, 298.15 K, ±2 kJ/mol)

radical	anion	electron affinity (kJ/mol)
C=CCNC=CC[NH]	C=CCNC=CC[NH-]	123
C=CC[N]C=CCN	C=CC[N-]C=CCN	143
CCC[O]	CCC[O-]	171
C#CCC(=O)Nc1cccc([NH])c1	C#CCC(=O)Nc1cccc([NH-])c1	178
COC1CCC[C](S(C)(=O)=O)C1	COC1CCC[C-](S(C)(=O)=O)C1	188
C=C(C)C(=C)C=CC[O]	C=C(C)C(=C)C=CC[O-]	205
CC(=O)[CH]CCC(Cl)CC(=O)O	CC(=O)[CH-]CCC(Cl)CC(=O)O	212
C#C[CH]C(=O)Nc1cccc(N)c1	C#C[CH-]C(=O)Nc1cccc(N)c1	214
[CH2]S(=O)(=O)C1CCCC(OC)C1	[CH2-]S(=O)(=O)C1CCCC(OC)C1	221
O=C([CH]CO)C=CCF	O=C(C=CCF)[CH-]CO	242
[O]CCC(=O)C=CCF	O=C(C=CCF)CC[O-]	245
[CH2]C(=O)CCCC(Cl)CC(=O)O	[CH2-]C(=O)CCCC(Cl)CC(=O)O	270
C#CCC(=O)[N]c1cccc(N)c1	C#CCC(=O)[N-]c1cccc(N)c1	270
[C]#CCC(=O)Nc1cccc(N)c1	[C-]#CCC(=O)Nc1cccc(N)c1	351
CC(=O)CCCC(Cl)CC([O])=O	CC(=O)CCCC(Cl)CC(=O)[O-]	388
[O]C(=O)c1cc(Cl)on1	O=C([O-])c1cc(Cl)on1	398